Distorted molecules: calculated positions (nm) and forces (kJ/mol/nm, ±9); atoms in the order of the SMILES, hydrogens last

## NCc1cc(-c2cccs2)on1

Energy above the relaxed shape: 40.0 kJ/mol

20
positions, forces
N 0.2206 0.0811 0.3011 405 1082 -622
C 0.2785 0.0281 0.1785 1292 481 570
C 0.1740 -0.0130 0.0856 -1161 -1020 -1262
C 0.0563 0.0558 0.0457 -55 3121 1559
C -0.0056 -0.0228 -0.0425 -804 -803 -198
C -0.1328 -0.0134 -0.1127 556 156 -117
C -0.1859 -0.1054 -0.1984 -352 -910 -321
C -0.3102 -0.0677 -0.2568 1706 2555 1977
C -0.3392 0.0633 -0.2140 -3020 -1421 -2149
S -0.2311 0.1267 -0.1088 1166 814 1207
O 0.0633 -0.1380 -0.0548 399 -72 -174
N 0.1787 -0.1305 0.0250 -106 301 236
H 0.2916 0.1154 0.3637 183 75 -39
H 0.1720 0.0114 0.3493 -845 -1169 749
H 0.3471 -0.0564 0.1945 -140 130 -136
H 0.3373 0.1102 0.1341 -182 -346 34
H 0.0222 0.1578 0.0838 577 -1678 -676
H -0.1374 -0.2003 -0.2158 12 -11 -20
H -0.3662 -0.1252 -0.3221 -957 -821 -1017
H -0.4346 0.1169 -0.2408 1329 -466 398

Bond to hydrogen, length, relaxed length, force on H away from its neighbour:
N1–H13 0.1007 0.1011 130
N1–H14 0.0977 0.1012 1624
C2–H15 0.1100 0.1093 -207
C2–H16 0.1103 0.1091 -368
C4–H17 0.1141 0.1073 -1898
C7–H18 0.1080 0.1078 18
C8–H19 0.1035 0.1079 1616
C9–H20 0.1127 0.1077 -1442

## COC(=O)CN(C)C(=O)CN

Energy above the relaxed shape: 24.1 kJ/mol

23
positions, forces
C 0.3639 -0.1536 -0.0304 8 6 -10
O 0.2876 -0.0556 0.0411 94 -26 -107
C 0.1665 -0.0314 -0.0103 -161 -103 827
O 0.1223 -0.0849 -0.1085 -10 276 71
C 0.0942 0.0716 0.0796 110 2039 -5503
N -0.0402 0.0953 0.0249 204 -458 902
C -0.0563 0.1766 -0.0942 257 -8 89
C -0.1327 0.0025 0.0645 -54 138 -129
O -0.1063 -0.0818 0.1487 -4 -17 35
C -0.2713 0.0099 0.0009 11 -32 1
N -0.3664 -0.0842 0.0558 -20 -43 -17
H 0.3116 -0.2489 -0.0306 1 11 3
H 0.3798 -0.1213 -0.1329 10 -8 -2
H 0.4580 -0.1615 0.0226 13 -7 0
H 0.0932 0.0420 0.1750 -132 -1023 3355
H 0.1505 0.1674 0.0646 -330 -748 460
H -0.1600 0.2056 -0.1070 11 -21 39
H 0.0025 0.2676 -0.0826 0 0 -10
H -0.0224 0.1239 -0.1835 0 -4 -10
H -0.3108 0.1109 0.0117 1 5 5
H -0.2608 -0.0082 -0.1062 -10 1 -14
H -0.3271 -0.1774 0.0497 -6 21 2
H -0.3762 -0.0672 0.1550 5 3 9

Bond to hydrogen, length, relaxed length, force on H away from its neighbour:
C1–H12 0.1087 0.1087 -10
C1–H13 0.1086 0.1086 1
C1–H14 0.1083 0.1083 12
C5–H15 0.0999 0.1087 3509
C5–H16 0.1121 0.1090 -866
C7–H17 0.1084 0.1084 -21
C7–H18 0.1090 0.1090 -1
C7–H19 0.1091 0.1091 10
C10–H20 0.1090 0.1090 5
C10–H21 0.1091 0.1091 13
N11–H22 0.1013 0.1013 -22
N11–H23 0.1011 0.1011 9